Conformers, computed (isolated molecules, atoms numbered as in the SMILES, hydrogens last, from a machine-learned potential, ±0.4 kJ/mol)

**Nc1ncc2c(c1S(N)(=O)=O)CCC2**

conformer: shape | energy above the lowest (kJ/mol)
- 1: H15-N1-C2-N3 -13°; C6-C7-S8-N9 -101°; C7-S8-N9-H18 -105°; hydrogen bond N1-H···O10 2.02 Å | 0.0
- 2: H15-N1-C2-N3 13°; C6-C7-S8-N9 108°; C7-S8-N9-H18 103°; hydrogen bond N1-H···O11 2.06 Å | 0.3
- 3: H15-N1-C2-N3 -167°; C6-C7-S8-N9 -64°; C7-S8-N9-H18 -95°; hydrogen bond N1-H···O10 1.94 Å | 1.0
- 4: H15-N1-C2-N3 13°; C6-C7-S8-N9 -132°; C7-S8-N9-H18 -152° | 10.0

**Nc1nccc(C(=O)N[C@@H](CO)c2cn[nH]c2/C=N/O)n1**

- 1: H22-N1-C2-N3 163°; C5-C6-C7-O8 -4°; C6-C7-N9-C10 173°; C7-N9-C10-C11 127°; N9-C10-C11-O12 56° | 0.0
- 2: H22-N1-C2-N3 -17°; C5-C6-C7-O8 1°; C6-C7-N9-C10 -176°; C7-N9-C10-C11 83°; N9-C10-C11-O12 65° | 4.8
- 3: H22-N1-C2-N3 -144°; C5-C6-C7-O8 19°; C6-C7-N9-C10 180°; C7-N9-C10-C11 85°; N9-C10-C11-O12 -53°; hydrogen bond N9-H···N19 1.86 Å; hydrogen bond O12-H···O8 2.09 Å | 4.9
- 4: H22-N1-C2-N3 165°; C5-C6-C7-O8 3°; C6-C7-N9-C10 -173°; C7-N9-C10-C11 170°; N9-C10-C11-O12 -52° | 7.8
- 5: H22-N1-C2-N3 -164°; C5-C6-C7-O8 5°; C6-C7-N9-C10 -174°; C7-N9-C10-C11 170°; N9-C10-C11-O12 -53° | 7.8

**Nc1nccc(NCCCO)c1OC(F)(F)F**

- 1: H18-N1-C2-N3 -20°; C5-C6-N7-C8 11°; C6-N7-C8-C9 -177°; N7-C8-C9-C10 -67°; C8-C9-C10-O11 70°; hydrogen bond N7-H···O11 2.04 Å | 0.0
- 2: H18-N1-C2-N3 -17°; C5-C6-N7-C8 15°; C6-N7-C8-C9 82°; N7-C8-C9-C10 81°; C8-C9-C10-O11 -52° | 4.1
- 3: H18-N1-C2-N3 156°; C5-C6-N7-C8 15°; C6-N7-C8-C9 72°; N7-C8-C9-C10 -171°; C8-C9-C10-O11 64° | 4.5
- 4: H18-N1-C2-N3 -155°; C5-C6-N7-C8 16°; C6-N7-C8-C9 172°; N7-C8-C9-C10 -66°; C8-C9-C10-O11 -58° | 6.0
- 5: H18-N1-C2-N3 -18°; C5-C6-N7-C8 14°; C6-N7-C8-C9 177°; N7-C8-C9-C10 179°; C8-C9-C10-O11 62° | 6.6

**Nc1ncccc1C(=O)N[C@@H]1CC[C@@H]2CC[C@H]21**

- 1: H18-N1-C2-N3 12°; C6-C7-C8-O9 -158°; C7-C8-N10-C11 178°; C8-N10-C11-C12 -74°; hydrogen bond N1-H···O9 1.94 Å | 0.0
- 2: H18-N1-C2-N3 -13°; C6-C7-C8-O9 156°; C7-C8-N10-C11 -176°; C8-N10-C11-C12 -72°; hydrogen bond N1-H···O9 1.95 Å | 0.1
- 3: H18-N1-C2-N3 161°; C6-C7-C8-O9 -153°; C7-C8-N10-C11 180°; C8-N10-C11-C12 -163°; hydrogen bond N1-H···O9 1.97 Å | 1.3
- 4: H18-N1-C2-N3 13°; C6-C7-C8-O9 -22°; C7-C8-N10-C11 -172°; C8-N10-C11-C12 -166° | 9.9

**Nc1ncccc1C(=O)N[C@@H]1CC[C@H]2CC[C@@H]21**

- 1: H18-N1-C2-N3 12°; C6-C7-C8-O9 -156°; C7-C8-N10-C11 178°; C8-N10-C11-C12 -172°; hydrogen bond N1-H···O9 1.95 Å | 0.0
- 2: H18-N1-C2-N3 -162°; C6-C7-C8-O9 155°; C7-C8-N10-C11 -178°; C8-N10-C11-C12 -74°; hydrogen bond N1-H···O9 1.96 Å | 1.1
- 3: H18-N1-C2-N3 13°; C6-C7-C8-O9 -22°; C7-C8-N10-C11 -171°; C8-N10-C11-C12 -175° | 9.7
- 4: H18-N1-C2-N3 -141°; C6-C7-C8-O9 22°; C7-C8-N10-C11 172°; C8-N10-C11-C12 -171° | 9.7

**Nc1ncccc1C(=O)c1nn(B(O)O)nc1Cl**

- 1: H19-N1-C2-N3 -175°; C6-C7-C8-O9 171°; C7-C8-C10-N11 -42°; N11-N12-B13-O14 179°; N12-B13-O14-H24 0°; hydrogen bond N1-H···O9 1.92 Å | 0.0
- 2: H19-N1-C2-N3 -2°; C6-C7-C8-O9 171°; C7-C8-C10-N11 127°; N11-N12-B13-O14 0°; N12-B13-O14-H24 1°; hydrogen bond N1-H···O9 1.94 Å | 4.2
- 3: H19-N1-C2-N3 -2°; C6-C7-C8-O9 173°; C7-C8-C10-N11 -36°; N11-N12-B13-O14 -179°; N12-B13-O14-H24 0°; hydrogen bond N1-H···O9 1.91 Å; hydrogen bond O14-H···N16 2.29 Å | 4.6
- 4: H19-N1-C2-N3 -3°; C6-C7-C8-O9 170°; C7-C8-C10-N11 -41°; N11-N12-B13-O14 0°; N12-B13-O14-H24 -1°; hydrogen bond N1-H···O9 1.92 Å; hydrogen bond O14-H···N11 2.29 Å | 7.3
- 5: H19-N1-C2-N3 153°; C6-C7-C8-O9 -40°; C7-C8-C10-N11 -24°; N11-N12-B13-O14 -179°; N12-B13-O14-H24 0° | 26.4